## Calculated bond dissociation enthalpies (isolated molecules, 298.15 K, some bonds left out, ±0.5 kcal/mol)

### Nc1c[nH]c2cc(F)ccc12

| bond | radicals formed | bond dissociation enthalpy (kcal/mol) |
| --- | --- | --- |
| C-N | amino radical ([NH2]) + Fc1ccc2[c]c[nH]c2c1 | 106.7 |
| C-F | Nc1c[nH]c2c[c]ccc12 + fluorine atom ([F]) | 126.5 |
| N-H | [NH]c1c[nH]c2cc(F)ccc12 + hydrogen atom ([H]) | 83.3 |
| C-H | Nc1[c][nH]c2cc(F)ccc12 + hydrogen atom ([H]) | 110.7 |
| N-H | NC1=C[N]c2cc(F)ccc21 + hydrogen atom ([H]) | 80.0 |
| C-H | Nc1c[nH]c2[c]c(F)ccc12 + hydrogen atom ([H]) | 116.2 |
| C-H | Nc1c[nH]c2cc(F)[c]cc12 + hydrogen atom ([H]) | 115.5 |
| C-H | Nc1c[nH]c2cc(F)c[c]c12 + hydrogen atom ([H]) | 113.3 |

### CC(CC(=O)O)O[N+](=O)[O-]

| bond | radicals formed | bond dissociation enthalpy (kcal/mol) |
| --- | --- | --- |
| C-C | [CH2]C(C)O[N+](=O)[O-] + O=[C]O | 92.9 |
| C-O | CC(C[C]=O)O[N+](=O)[O-] + hydroxyl radical ([OH]) | 110.0 |
| C-O | C[CH]CC(=O)O + [O][N+](=O)[O-] | 83.5 |
| C-H | [CH2]C(CC(=O)O)O[N+](=O)[O-] + hydrogen atom ([H]) | 103.2 |
| C-H | CC([CH]C(=O)O)O[N+](=O)[O-] + hydrogen atom ([H]) | 96.0 |
| O-H | CC(CC([O])=O)O[N+](=O)[O-] + hydrogen atom ([H]) | 111.1 |
| N-O | CC([O])CC(=O)O + O=[N+][O-] | 42.1 |